## Isomers (calculated, gas phase, 298.15 K, ±0.3 kcal/mol)

### C12H11F3O2

| isomer | enthalpy above the lowest of these (kcal/mol) |
| --- | --- |
| CC(=O)Oc1cccc(/C=C/CC(F)(F)F)c1 | 0.0 |
| CC(=O)Oc1cccc(/C=C\CC(F)(F)F)c1 | 0.5 |

### C9H20N2O

| isomer | enthalpy above the lowest of these (kcal/mol) |
| --- | --- |
| CO/C(CN(C)C)=N/CC(C)C | 0.0 |
| CO/C(CN(C)C)=N\CC(C)C | 3.1 |

### C16H24FN3O2S

| isomer | enthalpy above the lowest of these (kcal/mol) |
| --- | --- |
| C#C[C@H](N)[C@H]1C[C@@]2(NC(=O)[C@@H]3CCS3)CCO[C@]2(F)CCN1C | 0.0 |
| C#C[C@H](N)[C@H]1C[C@@]2(NC(=O)[C@@H]3CCS3)CCO[C@@]2(F)CCN1C | 0.4 |
| C#C[C@H](N)[C@@H]1C[C@]2(NC(=O)[C@H]3CCS3)CCO[C@@]2(F)CCN1C | 1.2 |
| C#C[C@H](N)[C@H]1C[C@]2(NC(=O)[C@H]3CCS3)CCO[C@]2(F)CCN1C | 3.0 |